## Calculated enthalpies of isomers (gas phase, 298.15 K)

### C13H18 (±0.2 kcal/mol)

isomer: ΔH relative to the lowest isomer listed (kcal/mol)
C[C@@H]1CCC[C@H](c2ccccc2)C1: 0.0
C[C@@H]1CCC[C@@H](c2ccccc2)C1: 2.8

### C5H9NO4S (±0.2 kcal/mol)

COC(=O)[C@@H]1C[N@]1S(C)(=O)=O: 0.0
COC(=O)[C@@H]1C[N@@]1S(C)(=O)=O: 0.0

### C6H10N4O (±0.5 kcal/mol)

CN(C)c1c[nH]c(=O)nc1N: 0.0
N#CN1CCN(C(N)=O)CC1: 6.2

### C14H16ClNO (±0.3 kcal/mol)

CC(=O)N[C@@H]1CCC=C[C@@H]1c1ccc(Cl)cc1: 0.0
CC(=O)N[C@@H]1CCC=C[C@H]1c1ccc(Cl)cc1: 0.2

### C10H7F4N (±0.2 kcal/mol)

F/C=C\C=N/c1ccc(C(F)(F)F)cc1: 2.5
F/C=C\C=N\c1ccc(C(F)(F)F)cc1: 1.3
F/C=C/C=N\c1ccc(C(F)(F)F)cc1: 2.2
F/C=C/C=N/c1ccc(C(F)(F)F)cc1: 0.0

### C10H14O2 (±0.2 kcal/mol)

O=C(O)C[C@@H]1C[C@H]1/C=C/C1CC1: 0.0
O=C(O)C[C@@H]1C[C@@H]1/C=C/C1CC1: 0.0
O=C(O)C[C@@H]1C[C@@H]1/C=C\C1CC1: 0.2
O=C(O)C[C@@H]1C[C@H]1/C=C\C1CC1: 0.6